Bond lengths and angles (computed, gas phase, atoms numbered as in the SMILES, hydrogens last)

N[C@@]12SCC[C@H]1CCSC[C@H]2OC(F)(F)F:

bond	length (Å)
N1-C2	1.449
C2-S3	1.869
S3-C4	1.812
C4-C5	1.515
C5-C6	1.527
C6-C7	1.528
C7-C8	1.526
C8-S9	1.806
S9-C10	1.801
C10-C11	1.522
C11-O12	1.457
O12-C13	1.338
C13-F14	1.322
C13-F15	1.342
C13-F16	1.333
C6-C2	1.546
C11-C2	1.535
N1-H17	1.012
N1-H18	1.014
C4-H19	1.089
C4-H20	1.087
C5-H21	1.093
C5-H22	1.091
C6-H23	1.094
C7-H24	1.092
C7-H25	1.093
C8-H26	1.089
C8-H27	1.088
C10-H28	1.089
C10-H29	1.088
C11-H30	1.089

angle	value (degrees)
N1-C2-S3	112.8
N1-C2-C6	111.7
N1-C2-C11	108.7
S3-C2-C6	104.6
S3-C2-C11	106.2
C6-C2-C11	112.7
C2-S3-C4	95.1
S3-C4-C5	104.9
C4-C5-C6	106.8
C5-C6-C7	110.0
C5-C6-C2	107.5
C7-C6-C2	116.6
C6-C7-C8	117.3
C7-C8-S9	115.2

N[C@@]12SCCC[C@@]1(C(F)(F)F)CO[C@@H]2C=O:

bond	length (Å)
N1-C2	1.465
C2-S3	1.819
S3-C4	1.823
C4-C5	1.533
C5-C6	1.541
C6-C7	1.531
C7-C8	1.540
C8-F9	1.346
C8-F10	1.331
C8-F11	1.338
C7-C12	1.535
C12-O13	1.431
O13-C14	1.419
C14-C15	1.518
C15=O16	1.204
C7-C2	1.554
C14-C2	1.539
N1-H17	1.010
N1-H18	1.013
C4-H19	1.089
C4-H20	1.091
C5-H21	1.092
C5-H22	1.085
C6-H23	1.090
C6-H24	1.090
C12-H25	1.086
C12-H26	1.089
C14-H27	1.095
C15-H28	1.101

angle	value (degrees)
N1-C2-S3	112.8
N1-C2-C7	107.0
N1-C2-C14	103.3
S3-C2-C7	111.9
S3-C2-C14	118.1
C7-C2-C14	102.6
C2-S3-C4	94.1
S3-C4-C5	116.5
C4-C5-C6	116.6
C5-C6-C7	113.5
C6-C7-C8	108.5
C6-C7-C12	116.8
C6-C7-C2	110.0
C8-C7-C12	106.5

N[C@@]12SCCC[C@]1(C(F)(F)F)CO[C@@H]2C=O:

bond	length (Å)
N1-C2	1.436
C2-S3	1.855
S3-C4	1.800
C4-C5	1.514
C5-C6	1.521
C6-C7	1.542
C7-C8	1.541
C8-F9	1.334
C8-F10	1.347
C8-F11	1.333
C7-C12	1.536
C12-O13	1.426
O13-C14	1.410
C14-C15	1.514
C15=O16	1.207
C7-C2	1.557
C14-C2	1.541
N1-H17	1.014
N1-H18	1.012
C4-H19	1.089
C4-H20	1.093
C5-H21	1.090
C5-H22	1.092
C6-H23	1.090
C6-H24	1.092
C12-H25	1.088
C12-H26	1.089
C14-H27	1.092
C15-H28	1.102

angle	value (degrees)
N1-C2-S3	114.8
N1-C2-C7	114.3
N1-C2-C14	110.6
S3-C2-C7	110.2
S3-C2-C14	104.6
C7-C2-C14	101.0
C2-S3-C4	100.6
S3-C4-C5	110.5
C4-C5-C6	111.2
C5-C6-C7	116.7
C6-C7-C8	105.0
C6-C7-C12	113.6
C6-C7-C2	116.8
C8-C7-C12	108.4

N[C@@]12SCCC[C@]1(C(F)(F)F)CO[C@H]2C=O:

bond	length (Å)
N1-C2	1.453
C2-S3	1.822
S3-C4	1.804
C4-C5	1.517
C5-C6	1.523
C6-C7	1.544
C7-C8	1.523
C8-F9	1.336
C8-F10	1.338
C8-F11	1.342
C7-C12	1.531
C12-O13	1.424
O13-C14	1.419
C14-C15	1.517
C15=O16	1.205
C7-C2	1.556
C14-C2	1.555
N1-H17	1.012
N1-H18	1.014
C4-H19	1.089
C4-H20	1.092
C5-H21	1.089
C5-H22	1.092
C6-H23	1.092
C6-H24	1.089
C12-H25	1.088
C12-H26	1.089
C14-H27	1.092
C15-H28	1.103

angle	value (degrees)
N1-C2-S3	108.0
N1-C2-C7	111.7
N1-C2-C14	107.8
S3-C2-C7	115.6
S3-C2-C14	113.6
C7-C2-C14	99.8
C2-S3-C4	101.9
S3-C4-C5	111.6
C4-C5-C6	111.4
C5-C6-C7	117.1
C6-C7-C8	110.1
C6-C7-C12	107.8
C6-C7-C2	112.0
C8-C7-C12	110.7

N[C@@]12SSC[C@@H]1NC[C@H]2CCO:

bond	length (Å)
N1-C2	1.435
C2-S3	1.860
S3-S4	2.052
S4-C5	1.813
C5-C6	1.529
C6-N7	1.458
N7-C8	1.460
C8-C9	1.538
C9-C10	1.524
C10-C11	1.513
C11-O12	1.424
C6-C2	1.570
C9-C2	1.551
N1-H13	1.014
N1-H14	1.014
C5-H15	1.088
C5-H16	1.090
C6-H17	1.092
N7-H18	1.015
C8-H19	1.089
C8-H20	1.093
C9-H21	1.095
C10-H22	1.094
C10-H23	1.091
C11-H24	1.094
C11-H25	1.093
O12-H26	0.958

angle	value (degrees)
N1-C2-S3	114.7
N1-C2-C6	109.2
N1-C2-C9	113.3
S3-C2-C6	105.2
S3-C2-C9	109.2
C6-C2-C9	104.4
C2-S3-S4	91.6
S3-S4-C5	91.0
S4-C5-C6	108.6
C5-C6-N7	112.1
C5-C6-C2	113.9
N7-C6-C2	107.1
C6-N7-C8	103.6
N7-C8-C9	106.5

N[C@@]12SSC[C@H]1NC[C@@H]2CCO:

bond	length (Å)
N1-C2	1.446
C2-S3	1.836
S3-S4	2.098
S4-C5	1.845
C5-C6	1.511
C6-N7	1.451
N7-C8	1.477
C8-C9	1.571
C9-C10	1.524
C10-C11	1.514
C11-O12	1.423
C6-C2	1.539
C9-C2	1.535
N1-H13	1.011
N1-H14	1.015
C5-H15	1.089
C5-H16	1.086
C6-H17	1.093
N7-H18	1.015
C8-H19	1.087
C8-H20	1.092
C9-H21	1.089
C10-H22	1.092
C10-H23	1.093
C11-H24	1.094
C11-H25	1.093
O12-H26	0.958

angle	value (degrees)
N1-C2-S3	114.3
N1-C2-C6	109.5
N1-C2-C9	108.8
S3-C2-C6	102.5
S3-C2-C9	119.0
C6-C2-C9	101.4
C2-S3-S4	90.1
S3-S4-C5	97.7
S4-C5-C6	106.8
C5-C6-N7	118.8
C5-C6-C2	110.0
N7-C6-C2	104.3
C6-N7-C8	101.6
N7-C8-C9	109.0